Computed deprotonation enthalpies of CN(C)c1cccc(C=CCC(N)=O)c1 (gas phase, 298.15 K, ±0.6 kcal/mol)

ion formed: atom; deprotonation enthalpy (kcal/mol)
CN(C)c1cccc(C=C[CH-]C(N)=O)c1: C; 350.5
CN(C)c1cccc(C=CCC([NH-])=O)c1: N; 352.8